## Bond lengths and angles, calculated (gas phase, atoms numbered as in the SMILES, hydrogens last)

### CC=C=CCc1ccc(Cl)cc1

| bond | length (Å) |
| --- | --- |
| C1-C2 | 1.502 |
| C2=C3 | 1.309 |
| C3=C4 | 1.309 |
| C4-C5 | 1.508 |
| C5-C6 | 1.509 |
| C6:C7 | 1.396 |
| C7:C8 | 1.387 |
| C8:C9 | 1.390 |
| C9-Cl10 | 1.733 |
| C9:C11 | 1.386 |
| C11:C12 | 1.392 |
| C12:C6 | 1.392 |
| C1-H13 | 1.087 |
| C1-H14 | 1.090 |
| C1-H15 | 1.090 |
| C2-H16 | 1.085 |
| C4-H17 | 1.085 |
| C5-H18 | 1.091 |
| C5-H19 | 1.090 |
| C7-H20 | 1.083 |
| C8-H21 | 1.080 |
| C11-H22 | 1.080 |
| C12-H23 | 1.082 |

| angle | value (degrees) |
| --- | --- |
| C1-C2-C3 | 124.2 |
| C2-C3-C4 | 179.2 |
| C3-C4-C5 | 123.9 |
| C4-C5-C6 | 111.5 |
| C5-C6-C7 | 120.1 |
| C5-C6-C12 | 121.4 |
| C7-C6-C12 | 118.5 |
| C6-C7-C8 | 121.1 |
| C7-C8-C9 | 119.1 |
| C8-C9-Cl10 | 119.4 |
| C8-C9-C11 | 121.0 |
| Cl10-C9-C11 | 119.6 |
| C9-C11-C12 | 119.0 |
| C11-C12-C6 | 121.2 |

### CC=C=CCc1ccccc1

| bond | length (Å) |
| --- | --- |
| C1-C2 | 1.502 |
| C2=C3 | 1.309 |
| C3=C4 | 1.309 |
| C4-C5 | 1.509 |
| C5-C6 | 1.508 |
| C6:C7 | 1.396 |
| C7:C8 | 1.388 |
| C8:C9 | 1.392 |
| C9:C10 | 1.389 |
| C10:C11 | 1.392 |
| C11:C6 | 1.392 |
| C1-H12 | 1.090 |
| C1-H13 | 1.087 |
| C1-H14 | 1.090 |
| C2-H15 | 1.085 |
| C4-H16 | 1.085 |
| C5-H17 | 1.090 |
| C5-H18 | 1.092 |
| C7-H19 | 1.083 |
| C8-H20 | 1.081 |
| C9-H21 | 1.081 |
| C10-H22 | 1.081 |
| C11-H23 | 1.083 |

| angle | value (degrees) |
| --- | --- |
| C1-C2-C3 | 124.1 |
| C2-C3-C4 | 178.9 |
| C3-C4-C5 | 123.8 |
| C4-C5-C6 | 111.7 |
| C5-C6-C7 | 120.1 |
| C5-C6-C11 | 121.1 |
| C7-C6-C11 | 118.7 |
| C6-C7-C8 | 120.7 |
| C7-C8-C9 | 120.1 |
| C8-C9-C10 | 119.6 |
| C9-C10-C11 | 120.1 |
| C10-C11-C6 | 120.8 |

### CC=C=COC(F)(F)F

| bond | length (Å) |
| --- | --- |
| C1-C2 | 1.499 |
| C2=C3 | 1.308 |
| C3=C4 | 1.304 |
| C4-O5 | 1.397 |
| O5-C6 | 1.348 |
| C6-F7 | 1.332 |
| C6-F8 | 1.332 |
| C6-F9 | 1.321 |
| C1-H10 | 1.086 |
| C1-H11 | 1.090 |
| C1-H12 | 1.090 |
| C2-H13 | 1.085 |
| C4-H14 | 1.077 |

| angle | value (degrees) |
| --- | --- |
| C1-C2-C3 | 124.1 |
| C2-C3-C4 | 178.5 |
| C3-C4-O5 | 126.6 |
| C4-O5-C6 | 118.4 |
| O5-C6-F7 | 112.7 |
| O5-C6-F8 | 112.7 |
| O5-C6-F9 | 107.3 |
| F7-C6-F8 | 107.4 |
| F7-C6-F9 | 108.3 |
| F8-C6-F9 | 108.3 |

### CC=C=C[SiH3]

| bond | length (Å) |
| --- | --- |
| C1-C2 | 1.503 |
| C2=C3 | 1.308 |
| C3=C4 | 1.311 |
| C4-Si5 | 1.856 |
| C1-H6 | 1.090 |
| C1-H7 | 1.087 |
| C1-H8 | 1.090 |
| C2-H9 | 1.084 |
| C4-H10 | 1.086 |
| Si5-H11 | 1.473 |
| Si5-H12 | 1.477 |
| Si5-H13 | 1.477 |

| angle | value (degrees) |
| --- | --- |
| C1-C2-C3 | 124.0 |
| C2-C3-C4 | 177.7 |
| C3-C4-Si5 | 121.0 |